Computed isomers of C12H21NS (isolated molecules, 298.15 K, machine-learned potential, ±0.2 kcal/mol):

isomer: ΔH relative to the lowest isomer listed (kcal/mol)
C1CC[C@@H]2[C@@H](C1)CC[C@@H]1CNCS[C@H]12: 1.0
C1CC[C@@H]2[C@H](C1)CC[C@@H]1CNCS[C@@H]12: 9.9
C1CC[C@@H]2[C@H](C1)CC[C@@H]1CNCS[C@H]12: 8.9
C1CC[C@@H]2[C@@H](C1)CC[C@@H]1CNCS[C@@H]12: 0.0